One bond to hydrogen stretched or pressed, calculated positions (Å) and forces (eV/Å, ±0.009). Atoms in the order of the SMILES, hydrogens last

molecule              bond    relaxed length (Å)  length (Å)  force on H, away from its neighbour (eV/Å)  energy above the relaxed shape (eV)
CC(C)(C)CC(=O)/C=C/O  C4–H19  1.091               1.419       -4.423                                      0.984

CC(C)(C)CC(=O)/C=C/O:

atom x y z Fx Fy Fz
C1 1.303 -0.736 2.176 -0.019 -0.034 0.015
C2 1.136 -0.240 0.740 0.430 -0.078 0.093
C3 1.814 -1.231 -0.207 -0.004 -0.024 0.012
C4 1.784 1.138 0.615 3.320 -0.283 0.921
C5 -0.366 -0.161 0.459 -0.048 0.122 -0.004
C6 -0.824 0.302 -0.909 -0.048 -0.016 0.014
O7 -0.064 0.616 -1.806 0.040 0.024 -0.001
C8 -2.292 0.343 -1.077 0.022 0.002 -0.003
C9 -2.816 0.736 -2.244 -0.012 -0.004 -0.018
O10 -4.123 0.824 -2.547 0.014 0.001 0.004
H11 0.834 -0.052 2.885 0.000 0.006 0.004
H12 2.361 -0.811 2.429 -0.006 0.013 -0.018
H13 0.854 -1.723 2.307 -0.013 0.007 -0.010
H14 2.863 -1.349 0.067 -0.021 0.025 0.002
H15 1.340 -2.212 -0.141 -0.008 0.002 0.003
H16 1.759 -0.888 -1.237 0.001 -0.002 -0.008
H17 1.295 1.855 1.277 0.284 0.002 0.116
H18 1.723 1.509 -0.405 0.305 -0.012 0.039
H19 3.151 1.066 0.989 -4.257 0.255 -1.174
H20 -0.841 0.506 1.189 -0.004 -0.010 -0.009
H21 -0.825 -1.142 0.626 0.040 0.006 0.006
H22 -2.924 0.054 -0.246 -0.010 -0.003 0.005
H23 -2.180 1.023 -3.070 -0.001 0.001 0.009
H24 -4.646 0.559 -1.785 -0.002 -0.001 0.004